# Bonds broken and formed, computed (gas phase, 298.15 K, bond dissociation enthalpies in kJ/mol, ±2 kJ/mol)

OCCCCCCBr + N → NCBr + CCCCCO; broken C-C in OCCCCCCBr 377, N-H in N 449; formed C-N in NCBr 377, C-H in CCCCCO 424; ΔH 826 - 801 = 25 kJ/mol